# Bonds broken and formed, computed (gas phase, 298.15 K, bond dissociation enthalpies in kcal/mol, from a machine-learned potential, ±0.5 kcal/mol)

C=CS(=O)(=O)CCCCl + hydrogen chloride (Cl) → C=CS(=O)(=O)CCC(Cl)Cl + hydrogen ([H][H])
Broken: C-H in C=CS(=O)(=O)CCCCl 97.8, Cl-H in hydrogen chloride (Cl) 103.0
Formed: C-Cl in C=CS(=O)(=O)CCC(Cl)Cl 79.7, H-H in hydrogen ([H][H]) 104.1
ΔH = 200.8 - 183.8 = 17.0 kcal/mol